# Computed bonds broken and formed (isolated molecules, 298.15 K, bond dissociation enthalpies in kJ/mol, from a machine-learned potential, ±3 kJ/mol)

CN(C)c1ccnc([N+](=O)[O-])c1 + hydrogen peroxide, OO -> water, O + CN(C)c1cc([N+](=O)[O-])ncc1O: ΔH -273.5 kJ/mol
  broken: H-C in CN(C)c1ccnc([N+](=O)[O-])c1 473.2, O-O in hydrogen peroxide, OO 209.5
  formed: H-O in water, O 496.4, C-O in CN(C)c1cc([N+](=O)[O-])ncc1O 459.8

COC1C(=O)NC(=O)C1c1ccncc1 + ammonia, N -> methylamine, CN + O=C1NC(=O)C(c2ccncc2)C1O: ΔH 1.0 kJ/mol
  broken: C-O in COC1C(=O)NC(=O)C1c1ccncc1 361.2, N-H in ammonia, N 448.6
  formed: C-N in methylamine, CN 352.4, O-H in O=C1NC(=O)C(c2ccncc2)C1O 456.4